Distorted molecules: calculated positions (Å), relaxed positions (Å), forces (eV/Å, ±0.009) and work on the way back, half of force times distance (eV); atoms in the order of the SMILES, hydrogens last

**C[Si](C)(C)/C=C/[C@H]1C[C@@H]1c1ccncc1**

atom	x (Å)	y (Å)	z (Å)	x0 (Å)	y0 (Å)	z0 (Å)	Fx (eV/Å)	Fy (eV/Å)	Fz (eV/Å)	work (eV)
C1	2.896	-2.987	-0.577	2.892	-2.938	-0.665	0.656	1.112	-1.482	0.091
Si2	2.260	-2.167	0.974	2.250	-2.191	0.923	-0.441	-2.127	-0.680	0.045
C3	3.399	-0.894	1.520	3.427	-0.877	1.535	2.749	0.405	2.026	0.057
C4	2.068	-3.572	2.243	2.079	-3.541	2.206	2.978	3.319	-0.248	0.072
C5	0.657	-1.433	0.525	0.582	-1.431	0.606	-2.746	2.155	0.544	0.127
C6	0.284	-0.103	0.788	0.294	-0.134	0.784	2.282	-3.968	-0.719	0.074
C7	-1.018	0.403	0.560	-1.016	0.485	0.522	0.708	4.759	0.456	0.187
C8	-1.436	1.643	1.351	-1.468	1.655	1.346	-1.239	-0.005	-0.636	0.021
C9	-1.029	1.962	-0.087	-1.051	1.883	-0.079	-4.116	-3.180	1.367	0.176
C10	-2.109	2.186	-1.161	-2.046	2.206	-1.124	2.364	-0.974	4.395	0.146
C11	-3.427	1.765	-1.076	-3.360	1.739	-1.090	1.723	-0.223	-1.132	0.069
C12	-4.187	2.043	-2.191	-4.229	2.078	-2.118	-4.527	-2.293	4.071	0.204
N13	-3.936	2.847	-3.142	-3.893	2.839	-3.164	2.453	1.873	-3.018	0.078
C14	-2.649	3.265	-3.202	-2.636	3.284	-3.190	1.137	0.080	0.626	0.012
C15	-1.651	2.918	-2.164	-1.691	2.999	-2.212	-2.049	3.250	-5.686	0.309
H16	3.859	-3.485	-0.520	3.850	-3.436	-0.507	0.237	-0.055	0.373	0.000
H17	2.242	-3.698	-1.051	2.194	-3.677	-1.060	-0.592	-0.368	0.139	0.010
H18	3.039	-2.212	-1.391	3.032	-2.172	-1.430	-0.129	-0.537	0.884	-0.028
H19	4.498	-1.316	1.713	4.417	-1.303	1.699	-2.336	0.802	-0.351	0.102
H20	3.508	-0.072	0.832	3.532	-0.066	0.812	0.039	0.255	-0.386	0.005
H21	3.045	-0.451	2.487	3.091	-0.446	2.479	0.405	-0.349	-0.637	0.011
H22	3.070	-3.990	2.316	3.034	-4.037	2.383	-0.059	-0.283	0.273	0.017
H23	1.412	-4.232	1.892	1.366	-4.301	1.882	-2.573	-2.910	-1.405	0.167
H24	1.735	-3.189	3.165	1.727	-3.137	3.156	-0.259	0.326	1.297	0.004
H25	-0.235	-2.042	0.209	-0.227	-2.065	0.243	1.063	0.222	0.138	0.004
H26	1.114	0.503	1.113	1.063	0.547	1.145	-0.262	0.744	0.243	0.027
H27	-1.778	-0.185	0.189	-1.788	-0.186	0.166	-1.270	-1.285	-0.726	0.015
H28	-2.536	1.732	1.591	-2.520	1.738	1.574	1.374	-0.070	-0.353	0.014
H29	-0.806	1.987	2.169	-0.800	2.006	2.119	0.028	-0.165	-0.276	0.005
H30	-0.114	2.385	-0.267	-0.083	2.342	-0.225	2.029	0.787	-0.366	0.007
H31	-3.705	1.111	-0.289	-3.718	1.119	-0.279	-0.644	-0.299	0.422	0.005
H32	-5.267	1.677	-2.047	-5.250	1.719	-2.101	1.420	0.496	-0.857	0.046
H33	-2.369	3.912	-4.084	-2.368	3.902	-4.037	-0.350	-0.736	1.212	0.032
H34	-0.706	3.450	-2.296	-0.689	3.396	-2.298	-0.053	-0.758	0.494	0.020

Sum of the work: 2.132 eV. Energy above the relaxed shape: 2.181 eV

**CC(=O)C[C@H](O)/C=C\c1ccc(C)cc1**

atom	x (Å)	y (Å)	z (Å)	x0 (Å)	y0 (Å)	z0 (Å)	Fx (eV/Å)	Fy (eV/Å)	Fz (eV/Å)	work (eV)
C1	1.864	3.787	3.256	1.863	3.773	3.225	1.071	-0.278	-0.551	0.010
C2	1.838	2.395	2.696	1.828	2.361	2.710	-1.204	-1.414	0.163	0.031
O3	2.780	1.631	2.721	2.807	1.644	2.759	0.650	0.419	0.096	0.013
C4	0.494	1.866	2.144	0.512	1.884	2.136	1.246	1.300	-1.386	0.028
C5	0.609	0.594	1.283	0.610	0.608	1.305	0.798	0.292	1.112	0.015
O6	1.061	-0.496	2.127	1.096	-0.470	2.097	1.548	1.071	-0.089	0.042
C7	1.466	0.819	0.048	1.421	0.830	0.057	-1.659	-0.764	1.914	0.042
C8	1.176	0.245	-1.099	1.164	0.289	-1.142	0.732	0.680	-2.879	0.072
C9	0.100	-0.661	-1.483	0.094	-0.660	-1.483	-0.873	-0.699	0.461	0.002
C10	-0.554	-0.584	-2.741	-0.509	-0.583	-2.740	2.525	1.698	0.452	0.058
C11	-1.510	-1.452	-3.096	-1.535	-1.450	-3.097	-1.881	-0.969	-1.056	0.023
C12	-1.962	-2.427	-2.193	-1.976	-2.437	-2.219	-1.542	-0.783	-2.815	0.051
C13	-3.070	-3.423	-2.616	-3.077	-3.385	-2.601	-0.265	1.768	1.896	0.049
C14	-1.364	-2.525	-1.004	-1.351	-2.535	-0.974	1.007	-0.298	2.418	0.044
C15	-0.334	-1.666	-0.612	-0.331	-1.667	-0.607	0.114	0.386	-0.292	-0.001
H16	0.983	4.022	3.816	0.969	3.995	3.808	-0.501	0.031	0.337	0.002
H17	1.887	4.434	2.381	1.869	4.455	2.373	0.039	0.312	0.063	0.003
H18	2.779	3.921	3.845	2.757	3.932	3.821	-0.340	0.060	-0.159	0.006
H19	0.076	2.708	1.557	0.065	2.692	1.551	-0.132	-0.460	0.163	0.004
H20	-0.136	1.706	2.981	-0.154	1.710	2.986	-0.747	-0.242	0.852	0.008
H21	-0.386	0.316	1.008	-0.400	0.319	1.018	-0.553	-0.166	-0.381	0.002
H22	1.971	-0.181	2.414	1.973	-0.203	2.395	-1.491	-0.678	-0.368	0.009
H23	2.273	1.479	0.168	2.272	1.496	0.141	1.025	0.686	-0.135	0.007
H24	1.783	0.587	-1.970	1.796	0.587	-1.971	-0.324	-0.393	0.647	-0.002
H25	-0.180	0.170	-3.444	-0.179	0.173	-3.441	-0.286	-0.259	0.191	0.000
H26	-1.973	-1.394	-4.096	-1.995	-1.360	-4.074	0.299	-0.005	0.643	0.004
H27	-2.703	-4.422	-2.653	-2.706	-4.409	-2.665	0.259	-0.756	0.013	-0.005
H28	-3.477	-3.146	-3.571	-3.503	-3.121	-3.567	-0.230	0.069	-0.364	0.003
H29	-3.880	-3.347	-1.823	-3.877	-3.374	-1.862	0.791	-0.324	-1.091	0.027
H30	-1.673	-3.298	-0.317	-1.660	-3.310	-0.285	-0.056	-0.098	0.130	0.002
H31	0.146	-1.761	0.351	0.157	-1.785	0.351	-0.022	-0.187	0.016	0.002

Sum of the work: 0.552 eV. Energy above the relaxed shape: 0.547 eV

**C=CC/C=N/OC(=O)CC(C)=O**

atom	x (Å)	y (Å)	z (Å)	x0 (Å)	y0 (Å)	z0 (Å)	Fx (eV/Å)	Fy (eV/Å)	Fz (eV/Å)	work (eV)
C1	-1.515	-1.765	-1.273	-1.449	-1.893	-1.309	3.881	-3.773	-10.239	0.554
C2	-2.033	-1.990	-0.207	-2.079	-2.021	-0.142	-5.338	-2.070	12.171	0.550
C3	-1.996	-1.049	1.035	-2.141	-0.957	0.924	-1.838	3.799	-8.566	0.783
C4	-1.807	0.420	0.318	-1.846	0.400	0.385	-4.744	-4.878	0.788	0.168
N5	-0.747	0.939	0.594	-0.711	0.926	0.620	1.541	2.267	-0.096	0.012
O6	-0.849	2.178	-0.075	-0.648	2.202	0.006	5.894	1.600	0.310	0.624
C7	0.682	2.630	-0.122	0.630	2.664	-0.146	-7.759	9.149	-4.382	0.410
O8	0.751	3.842	-0.502	0.781	3.752	-0.619	0.256	-4.953	1.816	0.120
C9	1.649	1.744	0.128	1.744	1.755	0.300	6.407	-1.246	8.059	0.991
C10	1.801	0.387	-0.527	1.784	0.457	-0.492	4.307	0.694	8.062	0.129
C11	2.579	-0.740	0.226	2.475	-0.697	0.173	-10.933	5.583	3.488	0.596
O12	1.528	0.303	-1.606	1.298	0.384	-1.597	-3.002	-1.272	-9.413	0.251
H13	-1.441	-2.803	-1.955	-1.434	-2.712	-2.014	-0.469	3.125	1.096	0.108
H14	-0.973	-0.955	-1.660	-0.921	-0.991	-1.588	0.628	1.042	-0.014	-0.003
H15	-2.679	-2.873	0.161	-2.575	-2.954	0.097	1.491	0.722	-1.554	0.098
H16	-2.903	-0.926	1.448	-3.138	-0.948	1.368	-3.587	-0.225	1.385	0.369
H17	-1.385	-1.201	1.771	-1.436	-1.186	1.726	4.247	-1.013	3.621	-0.197
H18	-2.613	0.907	-0.402	-2.574	0.913	-0.236	1.632	-1.231	1.643	0.165
H19	2.701	2.495	0.372	2.676	2.292	0.126	-2.664	-2.573	-1.548	0.485
H20	1.469	1.583	1.416	1.659	1.537	1.362	0.314	0.017	-3.381	0.121
H21	1.921	-0.920	1.111	1.871	-1.017	1.022	0.755	-0.508	-0.616	0.033
H22	2.717	-1.445	-0.343	2.589	-1.519	-0.527	0.497	-7.645	-5.896	0.793
H23	3.417	-0.491	0.504	3.446	-0.389	0.559	8.483	3.389	3.266	0.386

Sum of the work: 7.545 eV. Energy above the relaxed shape: 7.597 eV

**O=CCCc1ccc(C(F)(F)F)cc1**

atom	x (Å)	y (Å)	z (Å)	x0 (Å)	y0 (Å)	z0 (Å)	Fx (eV/Å)	Fy (eV/Å)	Fz (eV/Å)	work (eV)
O1	1.665	-1.038	-2.730	1.658	-1.063	-2.771	-4.428	-0.595	-0.725	0.038
C2	0.425	-1.369	-2.916	0.526	-1.448	-2.935	7.713	-1.521	0.602	0.444
C3	-0.694	-0.581	-2.615	-0.698	-0.602	-2.717	0.763	4.992	-5.134	0.208
C4	-0.479	0.803	-2.006	-0.417	0.735	-2.036	1.511	0.400	0.069	0.032
C5	-0.239	0.629	-0.465	-0.182	0.584	-0.556	9.893	1.945	-13.389	0.847
C6	-1.156	0.568	0.266	-1.267	0.566	0.322	-19.333	-0.553	12.384	1.420
C7	-1.174	0.392	1.711	-1.080	0.394	1.686	7.886	-0.131	-5.382	0.438
C8	0.240	0.185	2.185	0.208	0.240	2.187	-12.538	0.074	8.673	0.211
C9	0.231	-0.028	3.746	0.412	0.005	3.652	5.508	-1.750	-0.981	0.516
F10	1.666	0.348	4.133	1.605	0.441	4.072	-3.641	-0.670	-0.257	0.088
F11	0.206	-1.409	4.051	0.347	-1.300	3.959	-0.612	2.925	-0.198	0.125
F12	-0.597	0.661	4.482	-0.519	0.620	4.392	0.375	-0.702	-0.502	0.052
C13	1.196	0.255	1.432	1.300	0.259	1.327	10.934	0.943	-9.218	1.054
C14	0.987	0.584	-0.002	1.103	0.429	-0.037	7.756	-2.538	1.093	0.627
H15	0.345	-2.433	-3.256	0.335	-2.476	-3.289	-0.716	0.828	0.010	-0.014
H16	-1.376	-1.156	-2.278	-1.424	-1.192	-2.152	-4.739	-3.778	3.674	0.413
H17	-1.243	-0.584	-3.686	-1.143	-0.453	-3.707	1.229	0.770	1.481	0.096
H18	0.451	1.258	-2.502	0.452	1.194	-2.505	-1.263	-0.727	0.855	0.021
H19	-1.296	1.530	-2.178	-1.267	1.397	-2.197	0.168	-0.751	0.102	0.051
H20	-2.347	0.708	-0.166	-2.269	0.697	-0.066	3.323	-0.439	0.974	0.181
H21	-1.931	0.350	2.331	-1.926	0.391	2.358	-3.788	-0.079	2.583	0.024
H22	2.332	0.071	1.588	2.300	0.145	1.722	-2.373	0.370	0.645	0.095
H23	2.050	0.394	-0.809	1.949	0.436	-0.710	-3.628	0.988	2.642	0.335

Sum of the work: 7.303 eV. Energy above the relaxed shape: 7.145 eV